# Electron affinities of radicals (calculated, isolated molecules, 298.15 K, machine-learned potential, ±0.6 kcal/mol)

radical	anion	electron affinity (kcal/mol)
[NH]CC(CN)C1CC1	[NH-]CC(CN)C1CC1	22.6
CSN1C[C](C(C)=O)CC1=O	CSN1C[C-](C(C)=O)CC1=O	47.9
O=C(O)C[C](O)C(=O)Cc1ccco1	O=C(O)C[C-](O)C(=O)Cc1ccco1	54.2
[CH2]C(=O)C1CC(=O)N(SC)C1	[CH2-]C(=O)C1CC(=O)N(SC)C1	56.6
O=C(O)[CH]C(O)C(=O)Cc1ccco1	O=C(O)[CH-]C(O)C(=O)Cc1ccco1	57.3
O=C(O)CC(O)C(=O)[CH]c1ccco1	O=C(O)CC(O)C(=O)[CH-]c1ccco1	60.8
[O]C(=O)CC(O)C(=O)Cc1ccco1	O=C([O-])CC(O)C(=O)Cc1ccco1	96.1